Reaction energies (calculated, gas phase, 298.15 K, machine-learned potential, ±0.03 eV):

{"reaction": "CC(C)(C=O)CS(C)(=O)=O + chlorine (ClCl) → CC(C)(C=O)CS(=O)(=O)CCl + hydrogen chloride (Cl)", "type": "chlorination of a saturated carbon", "heat_of_reaction_ev": -0.997}
{"reaction": "CC(C)(C=O)CS(C)(=O)=O + hydrogen peroxide (OO) → CC(C)(CS(C)(=O)=O)C(=O)O + water (O)", "type": "oxidation of the C(=O)-H group with hydrogen peroxide", "heat_of_reaction_ev": -3.816}
{"reaction": "CC(C)(C=O)CS(C)(=O)=O + hydrogen cyanide (C#N) → CC(C)(CS(C)(=O)=O)C(O)C#N", "type": "addition of hydrogen cyanide to the carbonyl group", "heat_of_reaction_ev": -0.593}
{"reaction": "CC(C)(C=O)CS(C)(=O)=O + methane (C) → CC(C)C=O + CCS(C)(=O)=O", "type": "exchange of groups with methane", "heat_of_reaction_ev": 0.143}
{"reaction": "CC(C)(C=O)CS(C)(=O)=O + methanol (CO) → COC(O)C(C)(C)CS(C)(=O)=O", "type": "addition of methanol to the carbonyl group", "heat_of_reaction_ev": -0.623}
{"reaction": "CC(C)(C=O)CS(C)(=O)=O + chlorine (ClCl) → CC(C=O)(CCl)CS(C)(=O)=O + hydrogen chloride (Cl)", "type": "chlorination of a saturated carbon", "heat_of_reaction_ev": -1.231}
{"reaction": "CC(C)(C=O)CS(C)(=O)=O + methylamine (CN) → CN=CC(C)(C)CS(C)(=O)=O + water (O)", "type": "imine formation with methylamine", "heat_of_reaction_ev": -0.230}
{"reaction": "CC(C)(C=O)CS(C)(=O)=O + methane (C) → formaldehyde (C=O) + CC(C)(C)CS(C)(=O)=O", "type": "exchange of groups with methane", "heat_of_reaction_ev": 0.466}
{"reaction": "CC(C)(C=O)C[N+](=O)[O-] + chlorine (ClCl) → CC(C)(C=O)C(Cl)[N+](=O)[O-] + hydrogen chloride (Cl)", "type": "chlorination of a saturated carbon", "heat_of_reaction_ev": -1.024}
{"reaction": "CC(C)(C=O)C[N+](=O)[O-] + methylamine (CN) → CN=CC(C)(C)C[N+](=O)[O-] + water (O)", "type": "imine formation with methylamine", "heat_of_reaction_ev": -0.265}
{"reaction": "CC(C)(C=O)C[N+](=O)[O-] + hydrogen peroxide (OO) → CC(C)(C[N+](=O)[O-])C(=O)O + water (O)", "type": "oxidation of the C(=O)-H group with hydrogen peroxide", "heat_of_reaction_ev": -3.801}
{"reaction": "CC(C)(C=O)C[N+](=O)[O-] + hydroxylamine (NO) → CC(C)(C=NO)C[N+](=O)[O-] + water (O)", "type": "oxime formation", "heat_of_reaction_ev": -0.553}
{"reaction": "CC(C)(C=O)C[N+](=O)[O-] + methane (C) → ethane (CC) + CC(C=O)C[N+](=O)[O-]", "type": "exchange of groups with methane", "heat_of_reaction_ev": 0.208}
{"reaction": "CC(C)(C=O)C[N+](=O)[O-] + 3 hydrogen ([H][H]) → CC(C)(C=O)CN + 2 water (O)", "type": "reduction of the nitro group with hydrogen", "heat_of_reaction_ev": -4.533}
{"reaction": "CC(C)(C=O)C[N+](=O)[O-] + methane (C) → CC(C)(C)C=O + nitromethane (C[N+](=O)[O-])", "type": "exchange of groups with methane", "heat_of_reaction_ev": 0.144}
{"reaction": "CC(C)(C=O)C[N+](=O)[O-] + chlorine (ClCl) → CC(C=O)(CCl)C[N+](=O)[O-] + hydrogen chloride (Cl)", "type": "chlorination of a saturated carbon", "heat_of_reaction_ev": -1.175}
{"reaction": "CC(C)(CBr)C(=O)O → CC(C)CBr + carbon dioxide (O=C=O)", "type": "loss of carbon dioxide", "heat_of_reaction_ev": -0.280}
{"reaction": "CC(C)(CBr)C(=O)O + methylamine (CN) → CNC(=O)C(C)(C)CBr + water (O)", "type": "condensation of the acid with methylamine", "heat_of_reaction_ev": -0.316}
{"reaction": "CC(C)(CBr)C(=O)O + chlorine (ClCl) → CC(CCl)(CBr)C(=O)O + hydrogen chloride (Cl)", "type": "chlorination of a saturated carbon", "heat_of_reaction_ev": -1.210}
{"reaction": "CC(C)(CBr)C(=O)O + ammonia (N) → CC(C)(CN)C(=O)O + hydrogen bromide (Br)", "type": "exchange of bromine for amino", "heat_of_reaction_ev": 0.144}
{"reaction": "CC(C)(CBr)C(=O)O + methane (C) → CC(C)(C)CBr + formic acid (O=CO)", "type": "exchange of groups with methane", "heat_of_reaction_ev": 0.320}
{"reaction": "CC(C)(CBr)C(=O)O + hydrogen chloride (Cl) → CC(C)(CCl)C(=O)O + hydrogen bromide (Br)", "type": "exchange of bromine for chlorine", "heat_of_reaction_ev": 0.103}
{"reaction": "CC(C)(CBr)C(=O)O + methane (C) → ethane (CC) + CC(CBr)C(=O)O", "type": "exchange of groups with methane", "heat_of_reaction_ev": 0.213}
{"reaction": "CC(C)(CBr)C(=O)O + methanol (CO) → COC(=O)C(C)(C)CBr + water (O)", "type": "esterification with methanol", "heat_of_reaction_ev": -0.231}